Enthalpies of isomers, computed (isolated molecules, 298.15 K)

C13H24O (±3 kJ/mol):

isomer: ΔH relative to the lowest isomer listed (kJ/mol)
- C1CCCC(C[C@@H]2CCCCO2)CC1: 31
- CC(C)(C)[C@@]12CCCC[C@@H]1CCCO2: 21
- C[C@@H](C1CCCCC1)[C@@H]1CCCCO1: 0

C4H4O2S (±1.4 kJ/mol):

- O=C(O)C=C=CS: 80
- Oc1cocc1S: 50
- Oc1ccc(S)o1: 37
- Oc1ccc(O)s1: 31
- C=CC(=O)C(=O)S: 30
- Oc1cscc1O: 0

C10H17NO2 (±1 kJ/mol):

- CC(=O)[C@@]12CCNC[C@H]1COCC2: 6
- CC(=O)[C@@]12CCNC[C@@H]1COCC2: 0

C4H5ClFNO (±0.8 kJ/mol):

- O=C(CF)/N=C\CCl: 6
- O=C(CF)/N=C/CCl: 0